Conformers (computed, gas phase, atoms numbered as in the SMILES, hydrogens last, ±0.004 eV)

N[C@H](Cl)CCC1CCC1:

| conformer | shape | ΔE (eV) |
| --- | --- | --- |
| 1 | H10-N1-C2-Cl3 -57°; N1-C2-C4-C5 -179°; C2-C4-C5-C6 57°; C4-C5-C6-C7 166° | 0.000 |
| 2 | H10-N1-C2-Cl3 -59°; N1-C2-C4-C5 -64°; C2-C4-C5-C6 -178°; C4-C5-C6-C7 -67° | 0.006 |
| 3 | H10-N1-C2-Cl3 65°; N1-C2-C4-C5 -174°; C2-C4-C5-C6 177°; C4-C5-C6-C7 173° | 0.032 |
| 4 | H10-N1-C2-Cl3 -58°; N1-C2-C4-C5 -180°; C2-C4-C5-C6 57°; C4-C5-C6-C7 71° | 0.042 |
| 5 | H10-N1-C2-Cl3 63°; N1-C2-C4-C5 58°; C2-C4-C5-C6 -180°; C4-C5-C6-C7 174° | 0.048 |

CN[C@]1(S(=O)(=O)[C@@H]2CCCc3nccnc32)CCCCN1:

| conformer | shape | ΔE (eV) |
| --- | --- | --- |
| 1 | C1-N2-C3-S4 68°; N2-C3-S4-O5 -102°; C3-S4-C7-C8 -162°; N2 on C3 axial; S4 on C3 equatorial; hydrogen bond N21-H···N15 2.15 Å | 0.000 |
| 2 | C1-N2-C3-S4 70°; N2-C3-S4-O5 173°; C3-S4-C7-C8 -104°; N2 on C3 axial; S4 on C3 equatorial | 0.099 |
| 3 | C1-N2-C3-S4 70°; N2-C3-S4-O5 15°; C3-S4-C7-C8 -163°; N2 on C3 axial; S4 on C3 equatorial; hydrogen bond N21-H···O6 2.16 Å | 0.187 |
| 4 | C1-N2-C3-S4 -75°; N2-C3-S4-O5 67°; C3-S4-C7-C8 -139° | 0.249 |
| 5 | C1-N2-C3-S4 64°; N2-C3-S4-O5 149°; C3-S4-C7-C8 -171°; hydrogen bond N2-H···N15 2.16 Å; hydrogen bond N21-H···O5 2.13 Å | 0.255 |

CC(=O)/C=C/OC[N+](=O)[O-]:

| conformer | shape | ΔE (eV) |
| --- | --- | --- |
| 1 | C1-C2-C4-C5 -177°; C4-C5-O6-C7 5°; C5-O6-C7-N8 -75°; O6-C7-N8-O9 167° | 0.000 |
| 2 | C1-C2-C4-C5 -3°; C4-C5-O6-C7 3°; C5-O6-C7-N8 -75°; O6-C7-N8-O9 170° | 0.014 |
| 3 | C1-C2-C4-C5 175°; C4-C5-O6-C7 174°; C5-O6-C7-N8 -79°; O6-C7-N8-O9 -169° | 0.026 |
| 4 | C1-C2-C4-C5 1°; C4-C5-O6-C7 176°; C5-O6-C7-N8 -77°; O6-C7-N8-O9 15° | 0.050 |

CC(=O)/C=C\OC[N+](=O)[O-]:

| conformer | shape | ΔE (eV) |
| --- | --- | --- |
| 1 | C1-C2-C4-C5 6°; C4-C5-O6-C7 -169°; C5-O6-C7-N8 80°; O6-C7-N8-O9 172° | 0.000 |
| 2 | C1-C2-C4-C5 148°; C4-C5-O6-C7 3°; C5-O6-C7-N8 -76°; O6-C7-N8-O9 -170° | 0.047 |
| 3 | C1-C2-C4-C5 143°; C4-C5-O6-C7 5°; C5-O6-C7-N8 -77°; O6-C7-N8-O9 13° | 0.048 |
| 4 | C1-C2-C4-C5 -172°; C4-C5-O6-C7 176°; C5-O6-C7-N8 -78°; O6-C7-N8-O9 -166° | 0.078 |

c1cnc(Cc2cnc3[nH]cnc3c2)nc1:

| conformer | shape | ΔE (eV) |
| --- | --- | --- |
| 1 | N3-C4-C5-C6 -86°; C4-C5-C6-C7 -95° | 0.000 |
| 2 | N3-C4-C5-C6 -92°; C4-C5-C6-C7 -93° | 0.001 |

CN(C)[C@]1(C#N)C[C@H](S(C)(=O)=O)OCS1:

| conformer | shape | ΔE (eV) |
| --- | --- | --- |
| 1 | C1-N2-C4-C5 -58°; C7-C8-S9-C10 -175°; N2 on C4 equatorial; C5 on C4 axial; S9 on C8 equatorial | 0.000 |
| 2 | C1-N2-C4-C5 -58°; C7-C8-S9-C10 -75°; N2 on C4 equatorial; C5 on C4 axial; S9 on C8 equatorial | 0.053 |
| 3 | C1-N2-C4-C5 49°; C7-C8-S9-C10 -176°; N2 on C4 equatorial; C5 on C4 axial; S9 on C8 equatorial | 0.091 |
| 4 | C1-N2-C4-C5 49°; C7-C8-S9-C10 -75°; N2 on C4 equatorial; C5 on C4 axial; S9 on C8 equatorial | 0.141 |